# Computed electron affinities of radicals (gas phase, 298.15 K, ±1.8 kJ/mol)

| radical | anion | electron affinity (kJ/mol) |
| --- | --- | --- |
| C=C([O])CC(C)C | C=C([O-])CC(C)C | 183 |